## Geometry (computed, gas phase, Å, at the energy minimum)

### C[C@@]1(Cl)Cc2ccc(N)cc2C[C@@H]1Cl, C11H13Cl2N

27
C11H13Cl2N
C 0.5310 1.9495 -2.2425
H 0.8894 -2.7495 2.8554
H -0.7582 -2.4711 3.4409
C 0.8233 -1.2758 0.6159
Cl 0.3108 0.1012 2.8902
H 1.8309 -1.3285 1.0291
C -0.5265 1.6708 -1.3823
Cl -2.8544 -1.0307 2.3924
H 2.6780 -0.4285 -1.1471
C -0.1703 -1.2324 1.7734
H 0.6496 -2.2186 0.0857
C 1.6919 1.1773 -2.1470
C -0.4456 0.6458 -0.4403
H 2.5260 1.3767 -2.8071
C 0.7118 -0.1259 -0.3498
N 0.4144 2.9358 -3.2255
C 1.7712 0.1601 -1.2120
H -0.4961 -3.3443 1.9239
H -1.6059 1.1962 1.2685
H 1.2935 3.3244 -3.5235
H -2.5497 0.5052 -0.0417
H -0.2467 3.6616 -3.0056
C -1.5438 -0.9282 1.1797
C -1.6058 0.4241 0.4972
C -0.1336 -2.5309 2.5548
H -1.4341 2.2604 -1.4462
H -1.7512 -1.7250 0.4635

Rotational constants (GHz): 1.083, 0.336, 0.294

### C[C@@]1(Cl)Cc2ccc(N)cc2C[C@H]1Cl, C11H13Cl2N

27
C11H13Cl2N
H -3.7737 -0.5627 -1.5370
H 1.0129 0.5311 -2.6989
H -2.4984 -0.5225 1.9488
C 3.0014 0.1832 0.0185
C -1.1568 0.1662 -1.1553
C -2.1234 -0.4707 -0.1713
H -0.3337 -1.5080 1.8486
C 0.6586 -0.0985 0.5995
C -0.3610 -0.4333 1.6574
Cl -1.9054 -2.2726 -0.2329
H -1.4669 1.2083 -1.2738
H -0.1146 0.0677 2.5928
H 4.5182 0.3765 1.3503
H 3.3860 0.5742 -2.0613
C 2.6273 0.3927 -1.3112
C 1.2896 0.3630 -1.6654
H 4.9449 0.7078 -0.2174
H -1.2794 -0.3165 -2.1253
Cl -2.0078 1.7075 1.4439
H -4.2417 -0.6838 0.1634
N 4.3518 0.1582 0.3818
C 2.0058 -0.0651 0.9577
C -1.7814 -0.0727 1.2664
C 0.2861 0.1229 -0.7256
H -3.7530 0.8813 -0.5091
C -3.5679 -0.1908 -0.5353
H 2.2825 -0.2433 1.9908

Rotational constants (GHz): 0.930, 0.371, 0.330

### C[C@@]1(Cl)O[C@@](F)(NO)CCS1, C5H9ClFNO2S

20
C5H9ClFNO2S
S 2.1640 0.3111 -0.0289
H -3.1989 1.6852 1.0633
O -0.2233 -0.8832 0.3477
C 1.6393 -2.2159 0.7677
H 2.6432 -2.4713 0.4393
Cl 1.0227 -1.7591 -1.8143
F -1.3709 -0.0583 -1.4071
N -2.0981 0.1848 0.7776
C -0.2619 1.5390 -0.1126
O -3.0532 1.1283 0.2956
H 1.6624 -1.8633 1.7965
H -2.5427 -0.7214 0.6642
H -0.0955 1.8359 0.9215
H 0.9198 1.1571 -1.8919
C -0.9684 0.2022 -0.1104
H 1.0017 -3.0931 0.6945
H 1.5638 2.4301 -0.8465
H -0.9370 2.2494 -0.5861
C 1.0573 1.4679 -0.8569
C 1.0757 -1.1255 -0.1133

Rotational constants (GHz): 1.330, 0.659, 0.593

### C[C@@]1(Cl)OCC[C@@H]([N+](=O)[O-])[C@@H]1Cl, C6H9Cl2NO3

21
C6H9Cl2NO3
Cl -1.5804 -0.4803 1.8921
O -1.4340 -0.4202 -0.7457
O 2.8571 0.9035 -0.6806
C 0.8425 -1.2512 -0.8542
C 0.2707 0.8390 0.3594
H -0.8590 -2.2295 0.0569
Cl 0.6604 1.8876 1.7367
H 1.1488 -0.9043 1.2766
C 1.1882 -0.3655 0.3344
H -0.9425 -2.1100 -1.7087
H -3.1716 1.1924 0.1898
O 3.4362 -0.4375 0.9255
H 0.4337 1.4315 -0.5393
H 1.4440 -2.1600 -0.8298
C -2.1547 1.5719 0.2316
H -2.0470 2.2366 1.0828
N 2.6152 0.0823 0.1902
H -1.9358 2.1141 -0.6874
H 1.0655 -0.7093 -1.7736
C -1.2052 0.4064 0.3464
C -0.6320 -1.5977 -0.8032

Rotational constants (GHz): 1.042, 0.615, 0.500

### C[C@@]1(Cl)OCC[C@H]([N+](=O)[O-])[C@H]1Cl, C6H9Cl2NO3

21
C6H9Cl2NO3
C 0.9750 0.1537 0.5089
C -1.3991 1.0044 0.5452
C 0.0605 1.3737 0.3784
C 1.1786 -2.3668 0.1202
H -1.7164 0.0030 -1.3452
C 0.4365 -1.0953 -0.2089
C -1.7650 -0.2132 -0.2781
O -0.9029 -1.3147 0.0200
H 0.8354 -3.1493 -0.5504
N 0.3364 2.0936 -0.9300
O 1.4990 2.4000 -1.1313
Cl 1.1173 -0.1778 2.2648
O -0.6033 2.3638 -1.6556
H -2.7627 -0.5629 -0.0312
Cl 0.7297 -0.7587 -1.9931
H 1.9736 0.3845 0.1538
H -2.0309 1.8464 0.2731
H 0.3726 2.1061 1.1194
H 2.2488 -2.2243 -0.0091
H -1.5521 0.7848 1.6018
H 0.9690 -2.6509 1.1476

Rotational constants (GHz): 0.905, 0.707, 0.594

### C[C@@]1(Cl)SCCSC[C@H]1[C@@](OC=O)(C(=O)O)c1nnns1, C10H12ClN3O4S3

33
C10H12ClN3O4S3
H 1.2406 4.0325 -1.3709
C -0.6379 -0.8974 -0.3917
H 2.0293 2.6105 -2.0582
S -0.4713 -3.6611 0.5002
N -1.7241 -4.1220 1.4942
C -0.9219 1.6712 -0.0394
O -1.6988 -0.4981 -1.2852
N -2.2253 -1.9930 1.0965
O -1.5998 -2.4821 -2.3634
H -0.7586 2.4616 0.6884
H 1.5199 -1.6481 1.3267
N -2.5452 -3.1616 1.7083
H 0.3542 -1.3086 2.6280
H -1.2817 0.1343 1.3300
Cl 0.4861 1.5546 2.7565
S -0.2428 2.1790 -1.6367
C -2.0901 -1.4043 -2.2083
C -1.1233 -2.1004 0.3972
O 0.8727 -0.5829 -2.3010
H -2.9179 -0.9858 -2.7845
S 2.2729 0.9158 0.4582
C 1.3605 2.9539 -1.2699
C 1.9585 2.6542 0.0910
C 0.8090 0.3948 1.3930
H 2.0215 -0.7276 2.7501
C -0.5054 0.3283 0.5855
O 1.2966 -2.2304 -0.8924
H 1.3621 3.0690 0.9012
H -1.9910 1.6390 -0.2292
H 0.3941 0.2772 -2.2663
C 0.6210 -1.2897 -1.2181
H 2.9367 3.1332 0.1458
C 1.1993 -0.9160 2.0646

Rotational constants (GHz): 0.378, 0.214, 0.179